# Enthalpies of isomers (calculated, isolated molecules, 298.15 K)

## C10H11N2OP (±0.03 eV)

isomer	relative enthalpy (eV)
CC(=O)NC[P@@H]c1ccc(C#N)cc1	0.000
CP(C)c1cc(-c2ccncc2)on1	1.392
CP(C)c1cc(/C=N/O)ccc1C#N	1.631
C#Cc1ccncc1[P@@](C)C/C=N\O	3.435

## C13H15NO3 (±0.012 eV)

isomer	relative enthalpy (eV)
C=C(C)/C=N/OC(=O)Cc1ccc(OC)cc1	0.000
C=C(C)/C=N\OC(=O)Cc1ccc(OC)cc1	0.166

## C3H2FN (±0.007 eV)

isomer	relative enthalpy (eV)
N#C/C=C/F	0.000
N#C/C=C\F	0.020